Computed conformers (gas phase, atoms numbered as in the SMILES, hydrogens last, machine-learned potential, ±0.4 kJ/mol)

O=C(Nc1ncon1)c1onnc1B(O)O

conformer,shape,relative energy (kJ/mol)
1,O1-C2-N3-C4 0°; C2-N3-C4-N5 180°; O1-C2-C9-O10 0°; N12-C13-B14-O15 180°; C13-B14-O15-H19 -180°; hydrogen bond N3-H···O15 1.84 Å,0.00
2,O1-C2-N3-C4 -179°; C2-N3-C4-N5 177°; O1-C2-C9-O10 -91°; N12-C13-B14-O15 -174°; C13-B14-O15-H19 -179°,17.72
3,O1-C2-N3-C4 -1°; C2-N3-C4-N5 36°; O1-C2-C9-O10 -8°; N12-C13-B14-O15 -178°; C13-B14-O15-H19 -178°; hydrogen bond N3-H···O15 1.81 Å,32.61
4,O1-C2-N3-C4 -178°; C2-N3-C4-N5 -26°; O1-C2-C9-O10 -76°; N12-C13-B14-O15 -173°; C13-B14-O15-H19 -178°,38.12
5,O1-C2-N3-C4 175°; C2-N3-C4-N5 -15°; O1-C2-C9-O10 111°; N12-C13-B14-O15 -13°; C13-B14-O15-H19 178°,38.27

O=C(Nc1ncsc1F)n1ccc(O)n1

conformer,shape,relative energy (kJ/mol)
1,O1-C2-N3-C4 8°; C2-N3-C4-N5 132°; O1-C2-N10-C11 1°; C12-C13-O14-H20 -179°,0.00
2,O1-C2-N3-C4 -1°; C2-N3-C4-N5 1°; O1-C2-N10-C11 0°; C12-C13-O14-H20 -180°; hydrogen bond N3-H···N15 2.10 Å,14.02
3,O1-C2-N3-C4 0°; C2-N3-C4-N5 -179°; O1-C2-N10-C11 0°; C12-C13-O14-H20 1°,18.04

O=C(Nc1ncsn1)[C@H]1Cc2c(cccc2C(F)F)O1

conformer,shape,relative energy (kJ/mol)
1,O1-C2-N3-C4 -2°; C2-N3-C4-N5 -176°; O1-C2-C9-C10 50°; C15-C16-C17-F18 125°,0.00
2,O1-C2-N3-C4 0°; C2-N3-C4-N5 178°; O1-C2-C9-C10 63°; C15-C16-C17-F18 -124°,1.87
3,O1-C2-N3-C4 0°; C2-N3-C4-N5 177°; O1-C2-C9-C10 65°; C15-C16-C17-F18 -122°,4.29
4,O1-C2-N3-C4 0°; C2-N3-C4-N5 -179°; O1-C2-C9-C10 64°; C15-C16-C17-F18 -5°,4.35
5,O1-C2-N3-C4 -178°; C2-N3-C4-N5 176°; O1-C2-C9-C10 -100°; C15-C16-C17-F18 16°,6.46

O=C(Nc1ncsn1)c1nc2nc(CCO)cnc2o1

conformer,shape,relative energy (kJ/mol)
1,O1-C2-N3-C4 0°; C2-N3-C4-N5 -180°; O1-C2-C9-N10 180°; N12-C13-C14-C15 26°; C13-C14-C15-O16 -71°; hydrogen bond O16-H···N12 2.12 Å,0.00
2,O1-C2-N3-C4 -1°; C2-N3-C4-N5 0°; O1-C2-C9-N10 -180°; N12-C13-C14-C15 -18°; C13-C14-C15-O16 69°; hydrogen bond O16-H···N12 2.14 Å,4.45
3,O1-C2-N3-C4 -1°; C2-N3-C4-N5 -176°; O1-C2-C9-N10 -179°; N12-C13-C14-C15 80°; C13-C14-C15-O16 64°,4.54
4,O1-C2-N3-C4 1°; C2-N3-C4-N5 -6°; O1-C2-C9-N10 -179°; N12-C13-C14-C15 -77°; C13-C14-C15-O16 -65°,8.69
5,O1-C2-N3-C4 1°; C2-N3-C4-N5 178°; O1-C2-C9-N10 180°; N12-C13-C14-C15 -74°; C13-C14-C15-O16 -180°,8.81

O=C(Nc1nn[nH]n1)[C@H]1C[C@H]2CCOC[C@H]2CN1

conformer,shape,relative energy (kJ/mol)
1,O1-C2-N3-C4 1°; C2-N3-C4-N5 -177°; O1-C2-C9-C10 28°; C2 on C9 equatorial; C12 on C11 equatorial; C15 on C16 axial; C10 on C11 axial; C17 on C16 equatorial,0.00
2,O1-C2-N3-C4 -178°; C2-N3-C4-N5 -35°; O1-C2-C9-C10 -11°; C2 on C9 equatorial; C12 on C11 equatorial; C15 on C16 axial; C10 on C11 axial; C17 on C16 equatorial,9.47
3,O1-C2-N3-C4 0°; C2-N3-C4-N5 -176°; O1-C2-C9-C10 -79°; C2 on C9 equatorial; C12 on C11 equatorial; C15 on C16 axial; C10 on C11 axial; C17 on C16 equatorial,11.21
4,O1-C2-N3-C4 0°; C2-N3-C4-N5 -177°; O1-C2-C9-C10 39°; hydrogen bond N3-H···N18 2.08 Å,12.73

O=C(Nc1nn[nH]n1)[C@H]1C[C@@H]2CCOC[C@@H]2CN1

conformer,shape,relative energy (kJ/mol)
1,O1-C2-N3-C4 2°; C2-N3-C4-N5 179°; O1-C2-C9-C10 29°; C2 on C9 equatorial; C12 on C11 axial; C15 on C16 equatorial; C10 on C11 equatorial; C17 on C16 axial,0.00
2,O1-C2-N3-C4 -178°; C2-N3-C4-N5 173°; O1-C2-C9-C10 -92°; C2 on C9 equatorial; C12 on C11 axial; C15 on C16 equatorial; C10 on C11 equatorial; C17 on C16 axial,6.29
3,O1-C2-N3-C4 -2°; C2-N3-C4-N5 7°; O1-C2-C9-C10 82°; C2 on C9 equatorial; C12 on C11 axial; C15 on C16 equatorial; C10 on C11 equatorial; C17 on C16 axial,6.56
4,O1-C2-N3-C4 1°; C2-N3-C4-N5 -5°; O1-C2-C9-C10 29°; C2 on C9 equatorial; C12 on C11 axial; C15 on C16 equatorial; C10 on C11 equatorial; C17 on C16 axial,7.63
5,O1-C2-N3-C4 -178°; C2-N3-C4-N5 160°; O1-C2-C9-C10 -16°; C2 on C9 equatorial; C12 on C11 axial; C15 on C16 equatorial; C10 on C11 equatorial; C17 on C16 axial,10.42